Distorted molecules: calculated forces (kJ/mol/Å, ±0.9) and positions (Å); atoms in the order of the SMILES, hydrogens last

COO[C@@H](C)CCN

Energy above the relaxed shape: 660.0 kJ/mol

atom  Fx (kJ/mol/Å)  Fy (kJ/mol/Å)  Fz (kJ/mol/Å)  x (Å)   y (Å)   z (Å)
C1    815.1          -6.0           -279.2         -1.935  0.095   2.306
O2    -435.7         62.7           525.5          -1.834  0.166   0.736
O3    417.3          93.7           -395.5         -0.570  -0.277  0.699
C4    50.8           -176.8         -189.0         -0.016  0.744   -0.315
C5    -378.5         309.2          -512.2         0.389   1.993   0.424
C6    -374.1         434.5          231.6          1.393   -0.096  -1.041
C7    -146.3         -219.0         -119.7         0.950   -1.243  -1.828
N8    1718.0         149.3          -1013.9        0.653   -2.546  -1.002
H9    -201.1         -218.1         -186.6         -1.033  0.881   2.809
H10   -24.7          42.8           -45.8          -1.609  -0.915  2.605
H11   -618.4         200.2          229.0          -2.641  0.404   2.865
H12   195.6          -132.0         205.7          -0.864  1.040   -1.157
H13   399.0          -79.3          361.8          1.106   1.802   1.047
H14   -44.0          -227.2         147.6          0.714   2.887   -0.335
H15   27.9           -37.7          21.3           -0.492  2.451   0.894
H16   62.7           -127.7         72.6           1.648   0.797   -1.690
H17   76.8           -42.9          -94.3          1.884   -0.191  -0.063
H18   168.0          -90.4          137.9          0.030   -0.883  -2.508
H19   6.3            -46.6          -33.9          1.760   -1.453  -2.512
H20   -1605.0        569.0          1277.0         0.075   -2.291  -0.541
H21   -109.8         -457.5         -339.9         0.543   -3.275  -1.530

O=C(O)C[C@@H](Cl)OC(F)(F)F

Energy above the relaxed shape: 343.7 kJ/mol

atom  Fx (kJ/mol/Å)  Fy (kJ/mol/Å)  Fz (kJ/mol/Å)  x (Å)   y (Å)   z (Å)
O1    566.0          -74.5          -415.8         -1.071  0.316   -1.498
C2    -536.4         -56.4          744.1          0.182   0.004   -1.902
O3    -250.8         145.6          -341.3         1.026   0.558   -2.706
C4    19.3           489.9          -256.3         0.833   -0.940  -0.757
C5    -249.2         494.7          73.5           0.044   -0.959  0.447
Cl6   124.9          -304.4         309.5          0.715   -2.013  1.453
O7    432.7          -486.1         -530.5         0.161   0.530   1.184
C8    -294.3         -200.0         65.1           -0.730  0.880   1.974
F9    -110.3         -2.9           -70.5          -0.831  0.062   3.073
F10   -126.5         -128.3         51.0           -1.901  1.097   1.343
F11   138.1          614.0          327.2          -0.391  1.983   2.376
H12   205.6          -84.3          189.0          0.395   1.027   -3.414
H13   28.0           -20.9          -2.9           1.818   -0.542  -0.541
H14   49.6           -330.5         -141.9         0.871   -1.896  -1.055
H15   3.0            -56.0          -0.4           -1.029  -0.968  0.302